**Computed enthalpies of isomers (isolated molecules, 298.15 K)**

**C11H15BrN4O (±0.012 eV)**

isomer: ΔH relative to the lowest isomer listed (eV)
- O=C(C[C@@H]1NCCCC[C@H]1Br)c1cnncn1: 0.005
- O=C(C[C@@H]1NCCCC[C@@H]1Br)c1cnncn1: 0.000

**C5H5F3N2O (±0.009 eV)**

- N#CC/C=N\COC(F)(F)F: 0.180
- N#CC/C=N/COC(F)(F)F: 0.000

**C13H12N6 (±0.04 eV)**

- CNc1nc(/C=C/c2ccccc2)c2n[nH]nc2n1: 1.065
- c1ccc(CCCc2cnc3ncnnc3n2)nc1: 1.458
- c1cc(NCCc2ccc3ncnnc3c2)cnn1: 2.352
- C#CCN(C)c1nccc(/C=C/c2cnnnc2)n1: 4.415
- NCc1ncc2ccc(Cc3ncncn3)cc2n1: 0.000